Heats of reaction, computed (isolated molecules, 298.15 K, ±3 kJ/mol)

reaction	type	ΔH (kJ/mol)	Gibbs energy of reaction (kJ/mol)
CN(CC#N)C(=O)CC#N + O → CNCC#N + N#CCC(=O)O	hydrolysis of the C(=O)-N bond	19.6	14.5
CN(CC#N)C(=O)CC(C)(C)C + C → CC(C)C + CCC(=O)N(C)CC#N	exchange of groups with methane	15.6	4.2
CN(CC#N)C(=O)CC1CO1 + ClCl → CN(CC#N)C(=O)CC1OC1Cl + Cl	chlorination of a saturated carbon	-127.6	-125.7
CN(CC#N)C(=O)CCN + ClCl → N#CCN(CCl)C(=O)CCN + Cl	chlorination of a saturated carbon	-122.4	-118.4
CN(CC#N)C(=O)CCO → C=CC(=O)N(C)CC#N + O	loss of water	51.0	1.3
CN(CC#N)C(=O)CCl + ClCl → CN(CC#N)C(=O)C(Cl)Cl + Cl	chlorination of a saturated carbon	-100.9	-96.6